Enthalpies of homolysis of CC(C)CC(=O)OCS, calculated (isolated molecules, 298.15 K, machine-learned potential, ±2 kJ/mol)

| bond | radicals formed | enthalpy of homolysis (kJ/mol) |
| --- | --- | --- |
| C-S | [CH2]OC(=O)CC(C)C + sulfanyl radical ([SH]) | 311.7 |
| C-O | CC(C)CC([O])=O + [CH2]S | 347.5 |
| C-C | isopropyl radical (C[CH]C) + [CH2]C(=O)OCS | 354.5 |
| S-H | CC(C)CC(=O)OC[S] + hydrogen atom ([H]) | 367.4 |
| C-C | methyl radical ([CH3]) + C[CH]CC(=O)OCS | 372.8 |
| C-H | CC(C)[CH]C(=O)OCS + hydrogen atom ([H]) | 394.2 |
| C-C | [CH2]C(C)C + O=[C]OCS | 397.5 |
| C-H | CC(C)CC(=O)O[CH]S + hydrogen atom ([H]) | 405.1 |
| C-H | C[C](C)CC(=O)OCS + hydrogen atom ([H]) | 407.6 |
| C-O | CC(C)C[C]=O + [O]CS | 416.4 |
| C-H | [CH2]C(C)CC(=O)OCS + hydrogen atom ([H]) | 426.3 |